Effects of one substituent, computed (isolated molecules, 298.15 K, from a machine-learned potential, ±0.4 kcal/mol)

Bond dissociation enthalpy

substituent	molecule	product	bond dissociation enthalpy (kcal/mol)
fluoro	CN(C)CC(=O)c1cccc(F)c1	CN(C)CC(=O)c1cc[c]c(F)c1 + [H]	115.2
methoxy	COc1cccc(C(=O)CN(C)C)c1	COc1[c]ccc(C(=O)CN(C)C)c1 + [H]	113.3
ethynyl	C#Cc1cccc(C(=O)CN(C)C)c1	C#Cc1[c]ccc(C(=O)CN(C)C)c1 + [H]	113.9
carbamoyl	CN(C)CC(=O)c1cccc(C(N)=O)c1	CN(C)CC(=O)c1cc[c]c(C(N)=O)c1 + [H]	111.4
nitro	CN(C)CC(=O)c1cccc([N+](=O)[O-])c1	CN(C)CC(=O)c1cc[c]c([N+](=O)[O-])c1 + [H]	115.5
bromo	CN(C)CC(=O)c1cccc(Br)c1	CN(C)CC(=O)c1cc[c]c(Br)c1 + [H]	114.0
ethyl	CCc1cccc(C(=O)CN(C)C)c1	CCc1[c]ccc(C(=O)CN(C)C)c1 + [H]	112.5
chloro	CN(C)CC(=O)c1cccc(Cl)c1	CN(C)CC(=O)c1cc[c]c(Cl)c1 + [H]	114.4
vinyl	C=Cc1cccc(C(=O)CN(C)C)c1	C=Cc1[c]ccc(C(=O)CN(C)C)c1 + [H]	112.3
phenyl	CN(C)CC(=O)c1cccc(-c2ccccc2)c1	CN(C)CC(=O)c1cc[c]c(-c2ccccc2)c1 + [H]	112.5
acetoxy	CC(=O)Oc1cccc(C(=O)CN(C)C)c1	CC(=O)Oc1[c]ccc(C(=O)CN(C)C)c1 + [H]	113.7
carboxy	CN(C)CC(=O)c1cccc(C(=O)O)c1	CN(C)CC(=O)c1cc[c]c(C(=O)O)c1 + [H]	113.9

substituent	molecule	product	bond dissociation enthalpy (kcal/mol)
oxiranyl	FCC[SiH2]C1CO1	FCC[SiH]C1CO1 + [H]	92.9
4-pyridyl	FCC[SiH2]c1ccncc1	FCC[SiH]c1ccncc1 + [H]	91.2
vinyl	C=C[SiH2]CCF	C=C[SiH]CCF + [H]	91.5
H	FCC[SiH3]	FCC[SiH2] + [H]	92.5
2-oxopropyl	CC(=O)C[SiH2]CCF	CC(=O)C[SiH]CCF + [H]	93.6
methylsulfinyl	CS(=O)[SiH2]CCF	CS(=O)[SiH]CCF + [H]	90.5

Proton affinity

substituent	molecule	product	proton affinity (kcal/mol)
cyanomethyl	N#CCCC(=O)S	N#CCCC(=O)[SH2+]	176.0
2-thienyl	O=C(S)Cc1cccs1	O=C([SH2+])Cc1cccs1	186.1
4-methoxyphenyl	COc1ccc(CC(=O)S)cc1	COc1ccc(CC(=O)[SH2+])cc1	189.6
carboxy	O=C(O)CC(=O)S	O=C(O)CC(=O)[SH2+]	180.5
cyano	N#CCC(=O)S	N#CCC(=O)[SH2+]	167.8
trifluoromethyl	O=C(S)CC(F)(F)F	O=C([SH2+])CC(F)(F)F	170.9
4-nitrophenyl	O=C(S)Cc1ccc([N+](=O)[O-])cc1	O=C([SH2+])Cc1ccc([N+](=O)[O-])cc1	178.4
4-cyanophenyl	N#Cc1ccc(CC(=O)S)cc1	N#Cc1ccc(CC(=O)[SH2+])cc1	179.0
nitro	O=C(S)C[N+](=O)[O-]	O=C([SH2+])C[N+](=O)[O-]	168.2
methylsulfonyl	CS(=O)(=O)CC(=O)S	CS(=O)(=O)CC(=O)[SH2+]	178.0
trifluoromethoxy	O=C(S)COC(F)(F)F	O=C([SH2+])COC(F)(F)F	172.3
difluoromethyl	O=C(S)CC(F)F	O=C([SH2+])CC(F)F	174.9